Conformers, computed (gas phase, atoms numbered as in the SMILES, hydrogens last, ±0.4 kJ/mol)

CC(=O)NCO[C@]12C[C@H]3CC[C@@H](C(F)F)C[C@]31CCO2

conformer: shape | relative energy (kJ/mol)
- 1: C1-C2-N4-C5 172°; C2-N4-C5-O6 -80°; N4-C5-O6-C7 156°; C5-O6-C7-C8 -83°; C11-C12-C13-F14 -177°; C8 on C9 axial; C13 on C12 equatorial; C18 on C17 equatorial; C7 on C17 axial | 0.0
- 2: C1-C2-N4-C5 -176°; C2-N4-C5-O6 84°; N4-C5-O6-C7 44°; C5-O6-C7-C8 -104°; C11-C12-C13-F14 -60°; C8 on C9 axial; C13 on C12 equatorial; C18 on C17 equatorial; C7 on C17 axial | 3.0
- 3: C1-C2-N4-C5 -22°; C2-N4-C5-O6 -69°; N4-C5-O6-C7 -90°; C5-O6-C7-C8 -89°; C11-C12-C13-F14 65°; C8 on C9 axial; C13 on C12 equatorial; C18 on C17 equatorial; C7 on C17 axial | 3.0
- 4: C1-C2-N4-C5 -18°; C2-N4-C5-O6 -95°; N4-C5-O6-C7 77°; C5-O6-C7-C8 -95°; C11-C12-C13-F14 -60°; C8 on C9 axial; C13 on C12 equatorial; C18 on C17 equatorial; C7 on C17 axial | 6.2
- 5: C1-C2-N4-C5 170°; C2-N4-C5-O6 -90°; N4-C5-O6-C7 -84°; C5-O6-C7-C8 -84°; C11-C12-C13-F14 62° | 10.0

CC(=O)NCO[C@]12C[C@H]3CC[C@@H](C(F)F)C[C@@]31CCO2

- 1: C1-C2-N4-C5 -170°; C2-N4-C5-O6 97°; N4-C5-O6-C7 89°; C5-O6-C7-C8 -180°; C11-C12-C13-F14 -61°; hydrogen bond N4-H···O20 2.29 Å | 0.0
- 2: C1-C2-N4-C5 -171°; C2-N4-C5-O6 82°; N4-C5-O6-C7 -169°; C5-O6-C7-C8 177°; C11-C12-C13-F14 57° | 0.9
- 3: C1-C2-N4-C5 170°; C2-N4-C5-O6 -98°; N4-C5-O6-C7 -86°; C5-O6-C7-C8 -76°; C11-C12-C13-F14 -179° | 1.6
- 4: C1-C2-N4-C5 -171°; C2-N4-C5-O6 102°; N4-C5-O6-C7 90°; C5-O6-C7-C8 179°; C11-C12-C13-F14 172°; C8 on C9 equatorial; C13 on C12 axial; C18 on C17 axial; C7 on C17 equatorial; hydrogen bond N4-H···O20 2.30 Å | 2.7
- 5: C1-C2-N4-C5 -167°; C2-N4-C5-O6 97°; N4-C5-O6-C7 90°; C5-O6-C7-C8 179°; C11-C12-C13-F14 -71°; C8 on C9 equatorial; C13 on C12 axial; C18 on C17 axial; C7 on C17 equatorial | 3.4

CC(=O)NCOc1cc(C(C)(C)C)c(S[C@H](C#N)NO)o1

- 1: C1-C2-N4-C5 -16°; C2-N4-C5-O6 -70°; N4-C5-O6-C7 -64°; C5-O6-C7-C8 -172°; C8-C9-C10-C11 -118°; hydrogen bond N4-H···O20 2.02 Å; hydrogen bond O20-H···O3 1.92 Å | 0.0
- 2: C1-C2-N4-C5 179°; C2-N4-C5-O6 -85°; N4-C5-O6-C7 -61°; C5-O6-C7-C8 145°; C8-C9-C10-C11 -6°; hydrogen bond N4-H···N18 2.10 Å | 3.3
- 3: C1-C2-N4-C5 172°; C2-N4-C5-O6 -103°; N4-C5-O6-C7 73°; C5-O6-C7-C8 -113°; C8-C9-C10-C11 0°; hydrogen bond O20-H···O3 1.90 Å | 4.3
- 4: C1-C2-N4-C5 -8°; C2-N4-C5-O6 -70°; N4-C5-O6-C7 -58°; C5-O6-C7-C8 141°; C8-C9-C10-C11 -4°; hydrogen bond N4-H···N18 2.18 Å | 16.7
- 5: C1-C2-N4-C5 -14°; C2-N4-C5-O6 -75°; N4-C5-O6-C7 176°; C5-O6-C7-C8 1°; C8-C9-C10-C11 177° | 27.1

CC(=O)NCOc1ccc(CCO)cc1CNC1CCCCC1

- 1: C1-C2-N4-C5 173°; C2-N4-C5-O6 -101°; N4-C5-O6-C7 65°; C5-O6-C7-C8 -96°; C9-C10-C11-C12 -81°; N17 on C18 equatorial | 0.0
- 2: C1-C2-N4-C5 175°; C2-N4-C5-O6 -104°; N4-C5-O6-C7 -99°; C5-O6-C7-C8 -83°; C9-C10-C11-C12 -91°; N17 on C18 equatorial; hydrogen bond N4-H···N17 2.08 Å | 0.9
- 3: C1-C2-N4-C5 -17°; C2-N4-C5-O6 -72°; N4-C5-O6-C7 178°; C5-O6-C7-C8 2°; C9-C10-C11-C12 -83°; N17 on C18 equatorial | 13.8
- 4: C1-C2-N4-C5 167°; C2-N4-C5-O6 -109°; N4-C5-O6-C7 49°; C5-O6-C7-C8 66°; C9-C10-C11-C12 170°; hydrogen bond N4-H···N17 2.09 Å | 18.3
- 5: C1-C2-N4-C5 -19°; C2-N4-C5-O6 -91°; N4-C5-O6-C7 71°; C5-O6-C7-C8 -96°; C9-C10-C11-C12 -146°; N17 on C18 equatorial | 26.5

CC(=O)NCOc1cccnc1P(C)C

- 1: C1-C2-N4-C5 168°; C2-N4-C5-O6 -100°; N4-C5-O6-C7 57°; C5-O6-C7-C8 71°; N11-C12-P13-C14 112° | 0.0
- 2: C1-C2-N4-C5 173°; C2-N4-C5-O6 -115°; N4-C5-O6-C7 65°; C5-O6-C7-C8 22°; N11-C12-P13-C14 10° | 2.7
- 3: C1-C2-N4-C5 169°; C2-N4-C5-O6 -78°; N4-C5-O6-C7 -75°; C5-O6-C7-C8 -70°; N11-C12-P13-C14 -121° | 7.7
- 4: C1-C2-N4-C5 173°; C2-N4-C5-O6 -85°; N4-C5-O6-C7 171°; C5-O6-C7-C8 -80°; N11-C12-P13-C14 -107° | 11.5
- 5: C1-C2-N4-C5 14°; C2-N4-C5-O6 68°; N4-C5-O6-C7 -169°; C5-O6-C7-C8 -21°; N11-C12-P13-C14 -114° | 15.5

CC(=O)NCOc1cccs1

- 1: C1-C2-N4-C5 -179°; C2-N4-C5-O6 118°; N4-C5-O6-C7 -74°; C5-O6-C7-C8 -6° | 0.0
- 2: C1-C2-N4-C5 -21°; C2-N4-C5-O6 -67°; N4-C5-O6-C7 -65°; C5-O6-C7-C8 87° | 7.6
- 3: C1-C2-N4-C5 -14°; C2-N4-C5-O6 -75°; N4-C5-O6-C7 177°; C5-O6-C7-C8 2° | 10.0
- 4: C1-C2-N4-C5 -16°; C2-N4-C5-O6 -74°; N4-C5-O6-C7 -179°; C5-O6-C7-C8 179° | 13.1